Calculated enthalpies of isomers of C16H16BrNO5 (isolated molecules, 298.15 K, machine-learned potential, ±0.014 eV):

isomer: ΔH relative to the lowest isomer listed (eV)
- O=C(OCOC(=O)[C@H]1[C@@H](Br)CC[C@H]1O)c1ccc2[nH]ccc2c1: 0.081
- O=C(OCOC(=O)[C@@H]1[C@@H](Br)CC[C@H]1O)c1ccc2[nH]ccc2c1: 0.041
- O=C(OCOC(=O)[C@H]1[C@H](O)CC[C@H]1Br)c1ccc2[nH]ccc2c1: 0.011
- O=C(OCOC(=O)[C@H]1[C@@H](O)CC[C@@H]1Br)c1ccc2[nH]ccc2c1: 0.000